Distorted molecules, calculated positions (pm) and forces (nN, ±0.014). Atoms in the order of the SMILES, hydrogens last

CC#C[C@@H]1C(=O)N[C@H]1C(F)(F)F:

Energy above the relaxed shape: 53 zJ

atom x y z Fx Fy Fz
C1 -319.1 173.5 -88.8 1.264 -2.545 2.623
C2 -189.8 98.4 -73.1 0.532 0.036 -0.060
C3 -82.0 41.3 -65.2 -4.720 2.566 -0.760
C4 38.0 -30.3 -59.6 4.112 -1.324 1.313
C5 27.3 -183.7 -44.8 -0.806 -2.542 -0.437
O6 -21.4 -273.8 -109.0 0.564 1.435 0.502
N7 92.4 -184.9 76.1 0.541 -0.354 1.418
C8 105.6 -38.4 84.8 -0.562 -0.809 -0.550
C9 249.0 9.8 96.5 -4.097 0.662 -1.279
F10 248.4 143.1 90.5 0.522 0.667 0.284
F11 321.6 -35.7 -0.7 1.991 -0.773 -2.170
F12 300.2 -29.6 208.2 1.625 -0.516 3.014
H13 -316.9 229.0 -177.8 -0.204 0.975 -1.926
H14 -402.7 101.9 -86.4 0.446 0.489 -0.387
H15 -333.6 241.6 -5.0 0.175 -0.021 -0.062
H16 113.4 -2.9 -136.1 -0.890 -0.142 0.501
H17 109.1 -261.2 146.7 -0.563 2.135 -2.070
H18 44.8 7.8 162.3 0.070 0.059 0.049

Bond to hydrogen, length, relaxed length, force on H away from its neighbour:
C1–H13 104.9 108.9 2.145
C1–H14 110.1 108.8 -0.665
C1–H15 109.0 108.8 -0.084
C4–H16 110.9 108.8 -0.986
N7–H17 105.3 100.7 -3.025
C8–H18 108.8 108.9 0.021

CC(C)COC(=O)C[SiH3]:

Energy above the relaxed shape: 1585 zJ

atom x y z Fx Fy Fz
C1 -280.7 82.2 -95.6 -1.475 -10.404 10.977
C2 -143.0 26.5 -70.1 -1.938 -0.202 3.374
C3 -91.4 -64.6 -169.8 10.168 18.818 -5.835
C4 -127.9 -50.1 75.2 -20.975 14.585 -5.136
O5 -18.4 -89.3 87.9 26.366 -5.032 6.514
C6 77.2 20.2 153.7 15.105 -27.889 -6.653
O7 29.1 106.4 187.1 -14.204 27.514 9.444
C8 224.6 -28.2 191.2 -10.393 -12.065 -19.133
Si9 331.8 19.1 5.2 2.374 0.313 7.987
H10 -304.4 122.8 -179.0 -1.612 4.787 -8.810
H11 -324.2 133.3 -5.6 0.863 -0.240 -1.526
H12 -344.9 -26.8 -96.5 1.734 4.469 -0.073
H13 -68.0 94.4 -70.4 3.101 5.169 1.049
H14 -84.5 8.2 -286.6 -1.264 -3.458 4.673
H15 12.7 -74.2 -168.8 2.155 -1.716 1.162
H16 -144.4 -134.1 -181.9 -11.333 -17.032 -3.612
H17 -195.6 18.3 151.6 3.403 -2.462 -1.529
H18 -179.0 -130.6 51.5 -6.183 -6.357 -0.729
H19 276.4 18.3 250.5 7.542 7.574 11.093
H20 222.6 -147.6 178.8 0.565 4.540 1.601
H21 269.9 -39.3 -100.9 -1.698 -1.783 -3.354
H22 478.6 -32.1 37.7 -2.423 0.808 -0.986
H23 327.8 166.0 6.3 0.120 0.060 -0.498

Bond to hydrogen, length, relaxed length, force on H away from its neighbour:
C1–H10 95.7 109.0 10.104
C1–H11 112.3 109.0 -1.667
C1–H12 126.5 109.2 -4.730
C2–H13 101.2 109.2 5.765
C3–H14 137.8 108.9 -5.851
C3–H15 104.5 109.0 2.314
C3–H16 88.2 109.2 20.718
C4–H17 122.9 108.9 -4.196
C4–H18 98.3 108.9 8.600
C8–H19 91.4 108.8 15.317
C8–H20 120.1 108.8 -4.690
Si9–H21 136.0 147.5 4.155
Si9–H22 158.8 147.5 -2.702
Si9–H23 147.0 147.3 0.053